Isomers, calculated (isolated molecules, 298.15 K)

**C9H15BO3 (±1 kJ/mol)**

isomer,relative enthalpy (kJ/mol)
C=C[C@@H](C[C@H](C=C)[C@H]1CO1)B(O)O,0
C=C[C@@H](C[C@H](C=C)[C@@H]1CO1)B(O)O,10
C=C[C@H](C[C@H](C=C)B(O)O)[C@H]1CO1,12
C=C[C@H](C[C@H](C=C)B(O)O)[C@@H]1CO1,12

**C3H3F3N2O (±1.7 kJ/mol)**

isomer,relative enthalpy (kJ/mol)
N=C=NCOC(F)(F)F,0
[N-]=[N+]=CCOC(F)(F)F,97

**C8H7NO (±0.8 kJ/mol)**

isomer,relative enthalpy (kJ/mol)
N#CC#C[C@H]1C[C@H](C=O)C1,0
N#CC#C[C@H]1C[C@@H](C=O)C1,2

**C11H10ClNS (±3 kJ/mol)**

isomer,relative enthalpy (kJ/mol)
NCc1ccc(-c2ccc(Cl)cc2)s1,0
Cl[C@@H](Cc1cccs1)c1ccncc1,13

**C12H20ClN5O2S (±4 kJ/mol)**

isomer,relative enthalpy (kJ/mol)
CC1(C)CN[C@@H](Cc2nc(Cl)c(S(C)(=O)=O)nc2NN)C1,0
CN(C)[C@@H](OC#N)[C@H](NC(=O)NC1CC1)[C@]1(Cl)CSCN1,20

**C9H12N4O (±1 kJ/mol)**

isomer,relative enthalpy (kJ/mol)
c1cnc(CO[C@@H]2C[C@@H]3N[C@@H]3C2)nn1,0
c1cnc(CO[C@H]2C[C@@H]3N[C@@H]3C2)nn1,3